Calculated positions (Å), a relaxed molecule. Atoms in the order of the SMILES, hydrogens last

{"atoms": ["N", "C", "C", "C", "C", "C", "O", "C", "C", "C", "O", "C", "F", "C", "C", "H", "H", "H", "H", "H", "H", "H", "H", "H", "H", "H", "H"],
 "positions": [[3.726, 1.087, 2.822], [2.664, 0.492, 2.145], [1.96, -0.569, 2.714], [0.942, -1.195, 2.005], [0.601, -0.782, 0.722], [-0.495, -1.473, -0.056], [-0.004, -2.08, -1.243], [-1.571, -0.506, -0.427], [-1.914, -0.191, -1.68], [-2.977, 0.807, -1.913], [-3.584, 1.374, -1.026], [-3.339, 1.166, -3.342], [-2.621, 0.442, -4.273], [1.307, 0.281, 0.156], [2.326, 0.908, 0.852], [3.931, 2.029, 2.534], [3.68, 1.01, 3.825], [2.215, -0.908, 3.709], [0.406, -2.018, 2.462], [-0.94, -2.233, 0.596], [0.824, -2.512, -1.022], [-2.085, -0.022, 0.397], [-1.43, -0.652, -2.527], [-3.138, 2.226, -3.494], [-4.401, 0.977, -3.492], [1.052, 0.616, -0.841], [2.868, 1.728, 0.398]]}

Bonds of each atom but hydrogen, with their lengths:
N1: C2 1.393, H16 1.006, H17 1.007
C2: N1 1.393, C3 1.395, C15 1.400
C3: C2 1.395, C4 1.390, H18 1.082
C4: C3 1.390, C5 1.390, H19 1.083
C5: C4 1.390, C6 1.511, C14 1.396
C6: C5 1.511, O7 1.421, C8 1.493, H20 1.096
O7: C6 1.421, H21 0.960
C8: C6 1.493, C9 1.337, H22 1.085
C9: C8 1.337, C10 1.477, H23 1.079
C10: C9 1.477, O11 1.215, C12 1.517
O11: C10 1.215
C12: C10 1.517, F13 1.381, H24 1.090, H25 1.089
F13: C12 1.381
C14: C5 1.396, C15 1.384, H26 1.082
C15: C2 1.400, C14 1.384, H27 1.083

Double bonds: C8=C9, C10=O11
Aromatic bonds: C2:C3, C2:C15, C3:C4, C4:C5, C5:C14, C14:C15

C6 [C@H]: H20, O7, C8 anticlockwise seen from C5
C8=C9 E: C6 and C10 on opposite sides

SMILES: Nc1ccc([C@H](O)/C=C/C(=O)CF)cc1